# Bonds broken and formed (computed, gas phase, 298.15 K, bond dissociation enthalpies in kJ/mol, machine-learned potential, ±1.9 kJ/mol)

NC(=O)C=CCCl + water, O -> NC(=O)C=CO + chloromethane, CCl: ΔH -3 kJ/mol
  broken: C-C in NC(=O)C=CCCl 416, O-H in water, O 496
  formed: C-O in NC(=O)C=CO 500, C-H in chloromethane, CCl 415